Tautomeric equilibria (computed, isolated molecules, 298.15 K, ±0.2 to 0.7 kcal/mol):

tautomer A,tautomer B,ΔH (A to B) (kcal/mol),ΔG (A to B) (kcal/mol)
COC(=O)CC(=O)N(C)C[N+](=O)[O-],COC(O)=CC(=O)N(C)C=[N+]([O-])O,21.9,21.8
COC(=O)CC(=O)N(C)C[N+](=O)[O-],COC(=O)CC(=O)N(C)C=[N+]([O-])O,13.6,12.8
COC(=O)CC(=O)N(C)C[N+](=O)[O-],COC(=O)C=C(O)N(C)C=[N+]([O-])O,18.6,18.9
COC(=O)CC(=O)N(C)C[N+](=O)[O-],COC(=O)C=C(O)N(C)C[N+](=O)[O-],4.7,5.3
C#CC(Cc1ccccc1)C(=O)NCC=C,C#CC(Cc1ccccc1)=C(O)NCC=C,19.8,19.0
C#CC(Cc1ccccc1)C(=O)NCC=C,C#CC(Cc1ccccc1)C(O)=NCC=C,17.1,16.6
O=C=CBr,OC#CBr,33.3,33.2